Computed positions (Å) and forces (eV/Å, ±0.009), distorted molecules. Atoms in the order of the SMILES, hydrogens last

**O=[N+]([O-])[C@H](O)[C@H](O)Cc1ccc(Cl)cc1**

Energy above the relaxed shape: 8.984 eV

atom x y z Fx Fy Fz
O1 0.545 -0.843 2.721 13.030 -11.148 2.504
N2 -0.326 -0.259 2.573 -13.540 13.674 0.683
O3 -1.354 -0.023 3.377 1.363 -2.422 -1.354
C4 -0.193 1.079 1.722 -1.644 -0.236 -0.357
O5 -0.273 2.169 2.483 -0.509 1.364 1.230
C6 -1.331 0.963 0.799 1.424 2.994 -7.117
O7 -2.540 1.334 1.303 -0.111 0.873 -0.578
C8 -1.297 -0.317 -0.036 -2.211 -1.015 -2.128
C9 -0.071 -0.516 -0.978 0.587 -5.201 6.412
C10 0.168 0.125 -2.082 -7.761 3.629 2.201
C11 1.177 0.006 -2.796 12.250 -3.614 -5.193
C12 2.332 -1.011 -2.441 -6.833 3.778 0.151
Cl13 3.629 -1.205 -3.477 0.510 -0.355 0.150
C14 1.914 -1.738 -1.248 24.941 -4.205 -15.684
C15 1.021 -1.622 -0.591 -22.005 5.808 12.659
H16 0.763 1.080 1.294 1.298 -0.691 -0.822
H17 -1.207 2.467 2.552 0.737 -0.580 -0.029
H18 -1.112 1.879 -0.264 -0.384 -2.183 3.320
H19 -2.716 0.629 1.885 -1.040 -1.197 1.792
H20 -2.282 -0.294 -0.814 2.423 -0.052 2.361
H21 -1.444 -1.180 0.679 0.181 0.455 -1.063
H22 -0.557 0.874 -2.416 -0.069 -0.113 0.243
H23 1.330 0.673 -3.622 0.230 -0.099 -0.481
H24 2.854 -2.436 -1.041 -2.219 0.748 0.198
H25 0.911 -2.218 0.275 -0.649 -0.211 0.901

**O=C1CC(=O)N(c2ccco2)C(=O)N1**

Energy above the relaxed shape: 2.022 eV

atom x y z Fx Fy Fz
O1 3.116 0.561 -2.731 1.039 0.312 0.206
C2 2.199 0.355 -2.005 -2.230 -1.092 0.249
C3 0.751 0.382 -2.530 1.135 3.559 4.516
C4 -0.251 0.333 -1.389 -4.167 2.263 0.633
O5 -1.443 0.756 -1.554 3.960 -1.751 0.307
N6 0.159 -0.051 -0.086 -0.919 0.209 -0.895
C7 -0.841 -0.159 0.959 1.120 0.145 -2.168
C8 -1.649 -1.185 1.263 -0.021 8.066 3.908
C9 -2.389 -0.589 2.351 -3.192 -3.657 1.259
C10 -2.038 0.675 2.545 0.017 -1.055 -0.423
O11 -1.104 0.950 1.659 2.436 1.492 -1.282
C12 1.497 -0.297 0.277 -3.790 -1.089 5.074
O13 1.678 -0.650 1.447 0.830 0.561 -1.838
N14 2.370 -0.127 -0.651 -0.530 1.368 -5.644
H15 0.587 1.302 -3.083 -0.059 -0.259 -0.198
H16 0.619 -0.447 -3.045 -0.558 -3.737 -2.933
H17 -1.644 -2.056 0.919 -0.137 -7.042 -2.740
H18 -3.194 -1.142 2.920 1.187 0.859 -0.682
H19 -2.244 1.395 3.260 -0.535 1.100 0.933
H20 3.284 -0.060 -0.488 4.416 -0.255 1.718

**C=C/C=C/Cc1ccc(Cl)cc1**

Energy above the relaxed shape: 4.837 eV

atom x y z Fx Fy Fz
C1 -2.751 -1.666 -2.020 -9.645 -14.900 2.871
C2 -2.135 -0.720 -2.355 7.432 10.859 -0.995
C3 -1.143 -0.223 -1.321 -0.408 8.995 -11.190
C4 -0.456 1.029 -1.786 -0.431 -6.196 5.803
C5 0.635 1.510 -0.835 0.791 2.516 -4.275
C6 1.004 0.908 0.368 -0.755 -4.299 7.196
C7 0.262 1.150 1.642 0.517 0.453 -4.516
C8 0.327 0.382 2.770 0.900 1.074 0.209
C9 1.336 -0.511 2.783 1.684 -1.264 -1.264
Cl10 1.712 -1.425 4.113 0.185 -1.034 2.259
C11 2.150 -0.797 1.667 1.852 -3.939 3.517
C12 1.888 -0.257 0.521 -1.817 5.037 -4.904
H13 -3.566 -2.303 -2.646 1.774 2.007 1.064
H14 -2.602 -2.280 -1.071 0.130 1.263 -1.133
H15 -2.312 -0.087 -3.234 0.322 -0.475 0.348
H16 -0.799 -0.589 -0.523 1.920 -3.419 6.136
H17 -0.572 1.516 -2.683 -0.592 0.882 -1.860
H18 1.559 1.811 -1.376 0.120 -1.376 -0.608
H19 0.501 2.542 -0.712 -1.363 1.869 1.121
H20 -0.465 1.910 1.528 -0.690 0.831 0.334
H21 -0.097 0.682 3.697 -0.824 -0.045 0.355
H22 2.966 -1.654 1.752 -1.904 1.982 -0.033
H23 2.375 -0.443 -0.405 0.802 -0.820 -0.435

**CS(=O)(=O)[C@H](C[C@H]1CO1)C(=O)O**

Energy above the relaxed shape: 1.604 eV

atom x y z Fx Fy Fz
C1 1.993 -2.234 1.076 -4.524 2.017 2.703
S2 1.591 -1.165 -0.268 4.457 4.039 5.382
O3 2.731 -0.275 -0.424 -1.265 -0.361 0.027
O4 1.209 -1.959 -1.281 -2.453 -4.343 -6.239
C5 0.208 -0.219 0.231 -2.381 2.136 1.559
C6 -0.461 0.565 -1.010 0.773 -2.305 1.978
C7 -1.731 1.224 -0.673 3.017 0.496 0.718
C8 -2.839 1.022 -1.486 -3.516 1.850 -5.374
O9 -2.741 0.363 -0.351 -1.472 -3.455 3.911
C10 0.634 0.759 1.385 0.501 -1.721 1.667
O11 0.866 0.371 2.548 -0.600 1.119 -3.014
O12 0.750 2.036 0.997 -1.786 -2.610 -3.181
H13 2.133 -1.616 2.020 0.120 -0.894 -1.265
H14 1.073 -2.891 1.233 1.310 0.696 -0.185
H15 2.787 -2.778 0.778 2.700 -1.673 -0.868
H16 -0.583 -0.856 0.742 1.036 0.348 -0.910
H17 0.243 1.233 -1.360 1.512 1.536 -0.818
H18 -0.608 -0.190 -1.749 -0.273 -0.449 -0.609
H19 -1.714 2.062 -0.040 0.293 1.189 0.558
H20 -2.812 0.418 -2.412 0.316 0.401 0.466
H21 -3.620 1.805 -1.533 0.396 -0.404 0.017
H22 1.136 2.455 1.688 1.839 2.388 3.480

**[SiH3]CCCBr**

Energy above the relaxed shape: 1.581 eV

atom x y z Fx Fy Fz
Si1 -2.009 0.683 0.400 -1.177 0.086 1.351
C2 -0.490 0.093 -0.505 -3.239 -4.243 1.384
C3 0.630 -0.162 0.466 1.539 -2.593 0.129
C4 1.885 -0.822 -0.252 -3.960 3.209 -4.035
Br5 2.591 0.680 -1.557 -0.089 -0.959 0.912
H6 -2.403 -0.331 1.588 0.349 0.954 -1.508
H7 -3.266 1.016 -0.487 1.245 -0.444 0.737
H8 -1.569 1.910 1.125 -0.312 -0.025 -0.116
H9 -0.229 0.787 -1.178 0.840 2.238 -2.925
H10 -1.011 -0.914 -1.020 2.100 2.324 0.947
H11 0.900 0.752 1.083 -0.268 -1.366 -0.669
H12 0.319 -1.074 1.053 0.103 1.302 0.403
H13 2.692 -1.158 0.213 3.257 -0.866 2.623
H14 1.630 -1.554 -1.044 -0.386 0.385 0.769

**CNC(=O)[C@H](N)c1ccc(C)cc1**

Energy above the relaxed shape: 4.419 eV

atom x y z Fx Fy Fz
C1 -3.004 2.395 0.970 -0.353 -4.392 2.692
N2 -1.575 2.150 0.966 1.894 2.266 -1.482
C3 -0.911 1.219 1.742 -5.783 -2.748 0.102
O4 -1.572 0.414 2.543 2.976 3.191 -2.618
C5 0.483 1.017 1.292 1.128 -0.505 3.553
N6 0.994 2.310 0.992 4.571 -4.015 -7.603
C7 0.729 -0.126 0.214 -0.576 3.074 7.924
C8 0.781 -1.359 0.867 0.213 -1.060 -10.008
C9 0.771 -2.407 -0.121 0.683 2.038 2.689
C10 0.925 -2.163 -1.484 0.089 -2.568 0.290
C11 1.083 -3.398 -2.377 -6.137 5.469 -5.119
C12 0.887 -0.892 -1.937 1.667 3.100 -1.740
C13 0.908 0.247 -1.013 -0.466 -4.127 -4.990
H14 -3.332 2.103 2.043 0.299 -0.154 -1.769
H15 -3.392 3.341 0.946 0.035 2.816 -0.850
H16 -3.530 1.719 0.245 0.432 0.674 0.661
H17 -0.936 2.769 0.300 -1.665 -2.085 2.095
H18 0.885 0.679 2.303 0.249 -0.275 -1.252
H19 2.012 2.082 0.468 -3.426 1.452 2.037
H20 1.073 3.026 1.578 0.295 2.895 3.556
H21 0.534 -1.513 1.781 -1.171 -0.738 5.821
H22 0.718 -3.363 0.302 -0.001 -1.614 -0.047
H23 0.041 -3.893 -2.564 1.730 0.774 0.545
H24 1.714 -4.098 -2.210 4.340 -4.288 2.057
H25 1.357 -3.022 -3.487 -0.550 -0.686 2.349
H26 1.060 -0.680 -3.043 -0.400 -0.390 1.530
H27 0.893 1.207 -1.386 -0.071 1.896 -0.424

**OCC[C@H]1C[C@@H]1/C=C/c1cccs1**

Energy above the relaxed shape: 1.956 eV

atom x y z Fx Fy Fz
O1 1.421 -2.694 -0.549 0.226 -0.030 -0.977
C2 0.310 -3.552 -0.670 -0.511 0.678 -0.387
C3 -0.577 -3.289 0.481 -0.556 -0.410 2.259
C4 -1.169 -1.926 0.521 -0.628 2.626 -0.453
C5 -1.644 -1.204 1.825 6.322 -5.777 0.459
C6 -0.288 -0.752 1.085 -3.591 -2.891 1.577
C7 -0.329 0.495 0.454 2.332 2.772 -1.229
C8 0.828 1.228 0.283 -1.433 -2.416 1.092
C9 0.904 2.444 -0.393 -2.819 4.243 -0.755
C10 -0.150 3.403 -0.684 4.488 0.246 -1.866
C11 0.331 4.623 -1.459 -0.654 -4.744 3.248
C12 1.685 4.544 -1.539 0.153 1.670 -0.385
S13 2.375 3.175 -0.757 1.162 0.510 -1.077
H14 1.059 -1.828 -0.692 0.187 0.750 0.006
H15 -0.338 -3.454 -1.573 0.907 0.320 0.026
H16 0.724 -4.521 -0.686 0.198 -1.264 0.159
H17 -1.377 -3.999 0.540 -0.624 -0.639 -0.231
H18 -0.042 -3.430 1.438 0.114 0.004 -0.379
H19 -1.770 -1.621 -0.411 0.945 -0.475 1.412
H20 -1.533 -1.907 2.777 -0.249 1.929 -2.030
H21 -2.456 -0.682 1.719 -4.212 3.062 -0.315
H22 0.572 -1.073 1.623 0.677 -0.035 0.075
H23 -1.238 0.889 0.035 -0.340 -0.144 -0.090
H24 1.730 0.807 0.717 0.091 0.059 -0.142
H25 -1.128 3.264 -0.425 -2.361 -0.454 0.563
H26 -0.425 5.336 -1.602 -0.118 1.268 -0.843
H27 2.253 5.390 -1.947 0.295 -0.859 0.283

**C=C/C=C\S[C@H](C=C)C(F)F**

Energy above the relaxed shape: 5.733 eV

atom x y z Fx Fy Fz
C1 3.217 -2.040 -2.156 20.146 -17.248 -8.401
C2 2.339 -1.430 -1.852 -15.635 10.524 12.684
C3 1.978 -1.367 -0.332 -6.340 7.390 -5.637
C4 0.954 -0.468 0.158 3.574 -2.885 -5.979
S5 -0.181 0.380 -0.922 0.681 -0.034 1.687
C6 -1.107 1.201 0.518 1.323 2.598 -4.897
C7 -1.928 0.288 1.123 -6.542 -4.447 1.000
C8 -1.962 -0.107 2.397 0.126 0.388 2.588
C9 -1.876 2.406 -0.263 4.908 1.111 7.109
F10 -2.777 2.197 -1.058 -4.427 -1.934 -3.665
F11 -2.401 3.073 0.881 -0.276 0.054 -0.890
H12 3.792 -2.896 -1.534 -1.233 2.493 -0.712
H13 3.509 -2.313 -3.237 -0.379 1.143 1.398
H14 1.780 -0.838 -2.393 -2.713 2.838 -2.955
H15 2.412 -1.915 0.304 3.523 -4.180 4.627
H16 0.689 -0.693 1.087 -1.406 -0.121 4.032
H17 -0.385 1.646 1.177 0.307 0.384 0.098
H18 -2.893 -0.176 0.564 2.565 1.305 0.529
H19 -2.779 -0.716 2.969 1.631 1.010 -1.777
H20 -1.215 0.358 3.088 -0.515 -0.616 -0.483
H21 -1.162 3.099 -0.656 0.681 0.228 -0.353